Computed electron affinities of radicals (isolated molecules, 298.15 K, machine-learned potential, ±0.5 kcal/mol)

radical	anion	electron affinity (kcal/mol)
C[Si](C)(C)C1C=CCC[C]1C=O	C[Si](C)(C)C1C=CCC[C-]1C=O	40.5